## Conformers, calculated (gas phase, atoms numbered as in the SMILES, hydrogens last, from a machine-learned potential, ±0.4 kJ/mol)

### C=CN1CSC[C@H](OC)[C@H]2N(/C=N/O)CC[C@@]2(Br)[C@H]1C(C)(C)C

conformer	shape	energy above the lowest (kJ/mol)
1	C1-C2-N3-C4 -20°; C6-C7-O8-C9 140°; C10-N11-C12-N13 -175°; C12-N13-O14-H37 -178°; C17-C19-C20-C21 34°	0.0
2	C1-C2-N3-C4 -21°; C6-C7-O8-C9 76°; C10-N11-C12-N13 -170°; C12-N13-O14-H37 -180°; C17-C19-C20-C21 34°	4.4
3	C1-C2-N3-C4 -19°; C6-C7-O8-C9 141°; C10-N11-C12-N13 13°; C12-N13-O14-H37 -177°; C17-C19-C20-C21 -89°	11.0

### C=CN1CSC[C@H](OC)[C@H]2N(/C=N\O)CC[C@@]2(Br)[C@@H]1C(C)(C)C

conformer	shape	energy above the lowest (kJ/mol)
1	C1-C2-N3-C4 4°; C6-C7-O8-C9 134°; C10-N11-C12-N13 171°; C12-N13-O14-H37 -180°; C17-C19-C20-C21 -52°	0.0
2	C1-C2-N3-C4 -1°; C6-C7-O8-C9 121°; C10-N11-C12-N13 170°; C12-N13-O14-H37 -179°; C17-C19-C20-C21 40°	4.8
3	C1-C2-N3-C4 3°; C6-C7-O8-C9 79°; C10-N11-C12-N13 -10°; C12-N13-O14-H37 178°; C17-C19-C20-C21 -52°	10.0
4	C1-C2-N3-C4 -3°; C6-C7-O8-C9 -58°; C10-N11-C12-N13 16°; C12-N13-O14-H37 -178°; C17-C19-C20-C21 46°	17.4
5	C1-C2-N3-C4 -172°; C6-C7-O8-C9 67°; C10-N11-C12-N13 -13°; C12-N13-O14-H37 -177°; C17-C19-C20-C21 43°	26.9

### C=CN1CSC[C@H]2CC[C@H](Cl)S[C@H]21

conformer	shape	energy above the lowest (kJ/mol)
1	C1-C2-N3-C4 -7°; C6 on C7 equatorial; Cl11 on C10 equatorial; N3 on C13 axial	0.0
2	C1-C2-N3-C4 -151°	1.3
3	C1-C2-N3-C4 172°; C6 on C7 axial; Cl11 on C10 axial; N3 on C13 equatorial	2.7
4	C1-C2-N3-C4 -4°; C6 on C7 axial; Cl11 on C10 axial; N3 on C13 equatorial	4.4
5	C1-C2-N3-C4 9°; C6 on C7 equatorial; Cl11 on C10 equatorial; N3 on C13 axial	19.7

### C=CN1CSC[C@H]2CC[C@@H](Cl)S[C@H]21

conformer	shape	energy above the lowest (kJ/mol)
1	C1-C2-N3-C4 -4°; C6 on C7 axial; Cl11 on C10 equatorial; N3 on C13 equatorial	0.0
2	C1-C2-N3-C4 151°; C6 on C7 axial; Cl11 on C10 equatorial; N3 on C13 equatorial	0.1
3	C1-C2-N3-C4 -3°; C6 on C7 equatorial; Cl11 on C10 axial; N3 on C13 axial	8.6
4	C1-C2-N3-C4 -3°	10.4
5	C1-C2-N3-C4 151°	10.9